# Isomers of C8H13F3OSi, calculated (isolated molecules, 298.15 K, ±2 kJ/mol)

{"isomer": "C=C(/C=C/OC(F)(F)F)[Si](C)(C)C", "enthalpy_above_the_lowest_of_these_kj_per_mol": 0}
{"isomer": "C[Si](C)(C)C1=C[C@H](OC(F)(F)F)C1", "enthalpy_above_the_lowest_of_these_kj_per_mol": 29}
{"isomer": "C[Si](C)(C)[C@H]1C=C(OC(F)(F)F)C1", "enthalpy_above_the_lowest_of_these_kj_per_mol": 33}
{"isomer": "C[Si](C)(C)[C@H]1[C@H]2[C@@H](OC(F)(F)F)[C@H]21", "enthalpy_above_the_lowest_of_these_kj_per_mol": 111}
{"isomer": "C=C[C@H]([SiH3])C[C@@H](C=C)OC(F)(F)F", "enthalpy_above_the_lowest_of_these_kj_per_mol": 136}